# Bonds broken and formed (computed, isolated molecules, 298.15 K, bond dissociation enthalpies in kJ/mol, ±2 kJ/mol)

CC(=O)SCN(C)C + [H][H] → CC=O + CN(C)CS; broken C-S in CC(=O)SCN(C)C 316, H-H in [H][H] 435; formed C-H in CC=O 373, S-H in CN(C)CS 364; ΔH 751 - 737 = 14 kJ/mol

NCCC(=O)C=CCc1ccccc1 + Cl → NCCC(=O)C=CCl + Cc1ccccc1; broken C-C in NCCC(=O)C=CCc1ccccc1 375, Cl-H in Cl 431; formed C-Cl in NCCC(=O)C=CCl 395, C-H in Cc1ccccc1 375; ΔH 806 - 770 = 36 kJ/mol

CSCC=NCC(C)C + [H][H] → CS + CC=NCC(C)C; broken S-C in CSCC=NCC(C)C 263, H-H in [H][H] 435; formed S-H in CS 360, C-H in CC=NCC(C)C 380; ΔH 698 - 740 = -42 kJ/mol

C=CC(SC=COc1ccccc1)C1CC1 + Br → C=CC(Br)SC=COc1ccccc1 + C1CC1; broken C-C in C=CC(SC=COc1ccccc1)C1CC1 342, Br-H in Br 365; formed C-Br in C=CC(Br)SC=COc1ccccc1 219, C-H in C1CC1 455; ΔH 707 - 674 = 33 kJ/mol

NCc1cc(=O)cco1 + [H][H] → CN + O=c1ccocc1; broken C-C in NCc1cc(=O)cco1 413, H-H in [H][H] 435; formed C-H in CN 388, C-H in O=c1ccocc1 472; ΔH 848 - 860 = -12 kJ/mol